# Calculated geometry (isolated molecules, Å, at the energy minimum)

## CCc1ccnc(O[C@H]2CCC[C@@H]3CCCCC[C@H]32)n1, C17H26N2O

46
CCc1ccnc(O[C@H]2CCC[C@@H]3CCCCC[C@H]32)n1 C17H26N2O
H -0.29 -4.69 -1.68
H 4.29 -3.12 0.53
H -3.09 -0.41 -0.14
H -1.89 1.55 -1.13
C -1.95 1.47 1.57
C -1.02 -0.27 -0.58
N -0.14 -2.78 -0.94
C -0.74 3.45 0.59
C -2.04 -0.04 1.70
C 3.41 -3.79 2.37
H -2.89 1.85 1.15
H -2.15 -1.79 0.42
H 0.73 3.21 -3.03
H -1.13 -0.72 -1.56
C -1.58 4.07 -0.53
C 2.25 -3.51 0.18
H -1.10 3.85 1.55
C -2.15 -0.70 0.34
C -0.79 1.92 0.67
H 4.36 -4.01 2.85
H -2.59 3.66 -0.48
C 0.33 -4.02 -1.10
H -1.74 3.39 -2.59
H 1.04 3.56 -1.35
N 1.80 -2.26 0.35
H -1.84 1.93 2.55
H 0.29 3.79 0.51
H -0.08 1.08 -2.64
C -1.00 3.89 -1.96
C -0.92 1.25 -0.71
C 0.63 -1.97 -0.22
C 0.16 1.61 -1.72
C 1.53 -4.44 -0.56
H 1.89 -5.45 -0.70
O 0.25 -0.71 -0.03
H 3.08 -2.80 2.68
H -2.89 -0.32 2.33
H 2.68 -4.51 2.72
H -1.14 -0.41 2.21
H 0.14 1.56 1.13
H -1.68 5.14 -0.32
C 0.31 3.11 -2.03
H -0.84 4.87 -2.40
C 3.54 -3.84 0.85
H 3.87 -4.83 0.53
H 1.12 1.21 -1.37

Rotational constants (GHz): 0.670, 0.170, 0.167

## C=C(C)CC(=O)N(C)COC(C)=O, C9H15NO3

28
C=C(C)CC(=O)N(C)COC(C)=O C9H15NO3
H -1.70 -2.42 -0.67
C 1.43 -1.49 0.55
H 2.99 1.28 -1.99
H -0.11 -2.99 -1.21
H 0.74 0.74 1.40
H 1.95 -2.43 0.37
C -2.89 1.35 0.11
C 1.89 -0.58 -0.58
H -3.68 1.54 0.84
H 1.29 1.53 -2.40
O -1.37 1.77 1.94
C -0.06 -1.75 0.54
C 0.77 1.32 0.48
O -0.56 1.31 -0.10
H 1.04 2.35 0.71
O 2.46 -1.04 -1.56
H -0.58 -1.33 -1.50
H -1.85 -1.86 1.65
C -1.56 1.51 0.78
C -0.65 -2.15 -0.78
H -2.97 2.04 -0.72
H 1.74 -1.10 1.52
H -2.98 0.34 -0.28
C 2.03 1.60 -1.60
H 2.09 2.64 -1.27
N 1.67 0.77 -0.46
C -0.79 -1.64 1.65
H -0.35 -1.33 2.59

Rotational constants (GHz): 1.033, 0.663, 0.503

## CN(C)/C=N/OC(=O)CCl, C5H9ClN2O2

19
CN(C)/C=N/OC(=O)CCl C5H9ClN2O2
N -0.17 -1.66 0.30
N 0.13 0.62 0.23
C 0.11 -1.74 -1.11
H -1.11 -2.56 1.93
H -0.74 -1.40 -1.71
O 0.43 3.88 1.30
H 1.68 2.18 -0.99
C -0.20 -0.43 0.88
H 0.33 -2.78 -1.37
H -0.50 -0.39 1.92
O 0.10 1.71 1.16
C 0.84 2.86 -0.85
Cl 1.30 4.46 -1.44
H 0.97 -1.12 -1.35
C -1.03 -2.69 0.86
C 0.45 2.90 0.61
H -2.03 -2.67 0.42
H -0.58 -3.67 0.66
H 0.01 2.49 -1.45

Rotational constants (GHz): 2.774, 0.434, 0.379

## CN(C)/C=N\OC(=O)CCl, C5H9ClN2O2

19
CN(C)/C=N\OC(=O)CCl C5H9ClN2O2
C -2.39 -0.94 -0.16
C 0.79 1.12 -1.49
H 3.09 0.95 0.97
N -0.39 -0.46 0.93
H 1.33 1.96 -1.92
N 1.33 0.88 -0.16
O -1.20 -0.28 -0.24
H 3.33 0.44 -0.71
C 0.76 0.11 0.79
H 2.99 2.14 -0.33
H -0.26 1.35 -1.45
H -2.60 -1.04 1.96
C 2.76 1.11 -0.05
O -3.14 -0.85 -1.09
H -1.85 -2.46 1.25
C -2.63 -1.71 1.11
H 1.37 -0.03 1.67
H 0.93 0.25 -2.15
Cl -4.20 -2.52 1.07

Rotational constants (GHz): 3.616, 0.435, 0.392

## CP(C)/C=C/[C@H]1C[C@H]1S(C)(=O)=O, C8H15O2PS

27
CP(C)/C=C/[C@H]1C[C@H]1S(C)(=O)=O C8H15O2PS
C 0.68 1.48 -1.08
H 0.55 3.65 -1.57
O -0.96 1.83 1.63
C -2.25 -1.88 -0.19
C -0.24 0.32 -0.95
C 1.20 0.51 2.19
O 0.98 3.07 2.58
H 1.48 1.34 -1.79
S 0.46 2.04 1.72
H 0.81 -3.72 -1.44
H -0.60 -4.44 -0.67
H -2.86 -2.76 0.02
H 0.86 -0.95 -2.19
H 2.29 0.63 2.19
H 2.11 2.68 0.14
H -2.92 -1.07 -0.46
H -1.70 -1.61 0.71
C 1.09 2.32 0.11
C -0.05 -3.51 -0.79
H 0.31 -3.17 0.18
H 0.85 0.30 3.20
H -1.11 0.47 -0.33
H -0.87 2.98 -0.62
C 0.16 2.88 -0.92
C -0.02 -0.85 -1.57
H 0.89 -0.26 1.50
P -1.14 -2.27 -1.60

Rotational constants (GHz): 1.339, 0.364, 0.334

## CP(C)/C=C/[C@H]1C[C@@H]1S(C)(=O)=O, C8H15O2PS

27
CP(C)/C=C/[C@H]1C[C@@H]1S(C)(=O)=O C8H15O2PS
C 1.76 -1.60 3.44
O -0.81 3.28 -2.08
H -2.52 1.28 -1.15
C -2.55 1.36 -2.23
C 0.59 0.94 -0.80
O -1.05 2.06 -4.23
H 1.17 -0.83 3.95
C 0.55 -0.60 1.15
P 0.93 -2.20 1.92
H 0.12 1.71 -0.21
H 1.35 -1.11 -0.72
H 0.10 -0.06 -2.76
H -3.33 2.04 -2.55
H 0.06 0.17 1.75
H 1.65 2.50 -1.94
H -2.68 0.38 -2.70
C 1.52 1.43 -1.88
H 2.36 0.82 -2.14
C 0.86 -0.34 -0.12
H -1.42 -2.83 1.85
H 1.92 -2.43 4.12
H 2.74 -1.18 3.18
C -0.72 -2.57 2.65
H -0.63 -3.43 3.31
H -1.12 -1.73 3.21
S -1.03 2.06 -2.80
C 0.17 0.90 -2.25

Rotational constants (GHz): 1.768, 0.253, 0.239